Acidities (calculated, gas phase, 298.15 K, ±0.5 kcal/mol)

CC(=O)OCN=CC1CC1

ion formed             atom  deprotonation enthalpy (kcal/mol)
[CH2-]C(=O)OCN=CC1CC1  C     365.3

CC(=O)OCN=CCC(=O)O

ion formed               atom  deprotonation enthalpy (kcal/mol)
CC(=O)OCN=C[CH-]C(=O)O   C     333.3
CC(=O)OCN=CCC(=O)[O-]    O     337.1
[CH2-]C(=O)OCN=CCC(=O)O  C     353.2

CC(=O)OCN=C[SiH3]

ion formed              atom  deprotonation enthalpy (kcal/mol)
[CH2-]C(=O)OCN=C[SiH3]  C     359.8

CC(=O)OCN=Cc1ccncc1

ion formed                atom  deprotonation enthalpy (kcal/mol)
[CH2-]C(=O)OCN=Cc1ccncc1  C     359.6

CC(C)(C)CN=CCCO

ion formed          atom  deprotonation enthalpy (kcal/mol)
CC(C)(C)CN=CCC[O-]  O     372.1

CC(C)(C)CN=CCN

ion formed          atom  deprotonation enthalpy (kcal/mol)
CC(C)(C)CN=CC[NH-]  N     388.8

CC(C)C=NCN

ion formed      atom  deprotonation enthalpy (kcal/mol)
CC(C)C=NC[NH-]  N     392.3